Acidities of NC(O)([SiH3])Cc1ccco1 (computed, gas phase, 298.15 K, machine-learned potential, ±0.5 kcal/mol):

ion formed: atom; deprotonation enthalpy (kcal/mol)
NC([O-])([SiH3])Cc1ccco1: O; 358.3
[NH-]C(O)([SiH3])Cc1ccco1: N; 372.4